**Enthalpies of isomers of C7H11N, calculated (gas phase, 298.15 K, machine-learned potential, ±0.008 eV)**

| isomer | ΔH relative to the lowest isomer listed (eV) |
| --- | --- |
| N=C/C=C/C1CCC1 | 0.000 |
| N=C/C=C\C1CCC1 | 0.087 |